Calculated geometry (isolated molecules, Å, at the energy minimum)

35
C13H20N2
H 2.199 3.231 1.469
N 0.600 -0.190 -1.151
H 0.009 -1.403 0.981
C -2.820 -2.162 -2.672
C 1.875 -0.826 -1.425
H -3.913 -0.974 -1.258
C -2.938 -1.220 -1.657
H 2.529 1.010 0.623
H 0.541 -2.103 -3.026
H 1.923 -1.856 -1.052
H -1.422 -3.195 -3.929
C 0.401 -0.443 1.322
H 0.520 3.267 0.945
H -3.692 -2.654 -3.075
H -0.165 -0.466 3.391
H 1.831 2.000 -0.653
H 2.071 -0.842 -2.496
H -1.033 1.748 3.413
H -1.516 -0.255 2.278
C 1.620 1.530 0.310
H -0.431 1.105 0.073
C -0.531 -0.859 -1.619
H 1.414 -0.633 1.685
C -1.550 -2.461 -3.146
H 2.671 -0.253 -0.963
C 0.485 0.521 0.125
C 0.842 2.112 2.696
N -0.479 1.495 2.609
C 1.306 2.616 1.334
C -1.823 -0.581 -1.132
C -0.424 -1.833 -2.628
H 1.588 1.430 3.128
H -1.975 0.134 -0.340
C -0.484 0.043 2.470
H 0.773 2.967 3.370
SMILES: CN(c1ccccc1)[C@@H]1CCCNCC1